**Tautomers, computed (isolated molecules, 298.15 K, ±0.6 kcal/mol)**

| tautomer A | tautomer B | ΔH (A to B) (kcal/mol) | ΔG (A to B) (kcal/mol) |
| --- | --- | --- | --- |
| C=C(O)OC1=C(Cl)OC(=S)C1 | CC(=O)Oc1cc(S)oc1Cl | -29.3 | -30.2 |
| CC(=O)OC1=C(Cl)OC(=S)C1 | CC(=O)Oc1cc(S)oc1Cl | -3.8 | -4.3 |
| C=C(O)Oc1cc(S)oc1Cl | CC(=O)Oc1cc(S)oc1Cl | -24.8 | -25.3 |
| C=C(O)OC1=CC(=[N+]([O-])O)C(=S)O1 | CC(=O)Oc1cc([N+](=O)[O-])c(S)o1 | -28.4 | -29.5 |
| CC(=O)OC1=CC([N+](=O)[O-])C(=S)O1 | CC(=O)Oc1cc([N+](=O)[O-])c(S)o1 | -6.7 | -6.6 |
| C=C(O)OC1=CC([N+](=O)[O-])C(=S)O1 | CC(=O)Oc1cc([N+](=O)[O-])c(S)o1 | -32.1 | -32.2 |
| C=C(O)Oc1cc([N+](=O)[O-])c(S)o1 | CC(=O)Oc1cc([N+](=O)[O-])c(S)o1 | -26.2 | -26.6 |
| C=C(O)Oc1cc([N+](=O)[O-])oc1CN | CC(=O)Oc1cc([N+](=O)[O-])oc1CN | -23.5 | -24.8 |
| C=C(O)Oc1coc(Cc2ccccc2)c1 | CC(=O)Oc1coc(Cc2ccccc2)c1 | -26.0 | -26.4 |
| C=C(O)Oc1oc(C(F)(F)F)cc1CN | CC(=O)Oc1oc(C(F)(F)F)cc1CN | -25.3 | -25.3 |
| C=C(O)Oc1oc(CN)cc1C(C)C | CC(=O)Oc1oc(CN)cc1C(C)C | -24.7 | -25.6 |
| C=C(O)Oc1oc(S)cc1C(F)(F)F | CC(=O)Oc1oc(S)cc1C(F)(F)F | -26.9 | -27.5 |
| C=C(O)OC1=C(C(F)(F)F)CC(=S)O1 | CC(=O)Oc1oc(S)cc1C(F)(F)F | -29.6 | -30.3 |
| CC(=O)OC1=C(C(F)(F)F)CC(=S)O1 | CC(=O)Oc1oc(S)cc1C(F)(F)F | -3.9 | -4.2 |
| C=C(O)c1cc(C2CC2)c(CN)o1 | CC(=O)c1cc(C2CC2)c(CN)o1 | -12.1 | -12.7 |